# Enthalpies of homolysis of NC(=O)C(NOc1ccccc1)C(=O)O, computed (isolated molecules, 298.15 K, from a machine-learned potential, ±0.6 kcal/mol)

bond: radicals formed; enthalpy of homolysis (kcal/mol)
C-N: amino radical, [NH2] + O=[C]C(NOc1ccccc1)C(=O)O; 107.1
C-C: N[C]=O + O=C(O)[CH]NOc1ccccc1; 75.9
C-N: NC(=O)[CH]C(=O)O + [NH]Oc1ccccc1; 65.7
N-O: [NH]C(C(N)=O)C(=O)O + phenoxy radical, [O]c1ccccc1; 34.8
C-O: NC(=O)C(N[O])C(=O)O + phenyl radical, [c]1ccccc1; 72.5
C-C: NC(=O)[CH]NOc1ccccc1 + O=[C]O; 85.6
C-O: NC(=O)C([C]=O)NOc1ccccc1 + hydroxyl radical, [OH]; 114.1
N-H: [NH]C(=O)C(NOc1ccccc1)C(=O)O + hydrogen atom, [H]; 117.9
C-H: NC(=O)[C](NOc1ccccc1)C(=O)O + hydrogen atom, [H]; 82.0
N-H: NC(=O)C([N]Oc1ccccc1)C(=O)O + hydrogen atom, [H]; 86.4
C-H: NC(=O)C(NOc1[c]cccc1)C(=O)O + hydrogen atom, [H]; 113.5
C-H: NC(=O)C(NOc1c[c]ccc1)C(=O)O + hydrogen atom, [H]; 112.9
C-H: NC(=O)C(NOc1cc[c]cc1)C(=O)O + hydrogen atom, [H]; 113.9
O-H: NC(=O)C(NOc1ccccc1)C([O])=O + hydrogen atom, [H]; 115.5